Calculated weakest bonds (isolated molecules, 298.15 K, from a machine-learned potential, ±0.4 kcal/mol):

molecule: weakest bond, bond dissociation enthalpy (kcal/mol)
CC#CCOOC: O-O, 39.1